Computed forces (±0.009 eV/Å), one bond to hydrogen stretched or pressed. Atoms in the order of the SMILES, hydrogens last

molecule                       bond     relaxed length (Å)  length (Å)  force on H, away from its neighbour (eV/Å)  energy above the relaxed shape (eV)
C=C/C=C(\N)C(=O)c1ccncc1       C13–H23  1.080               1.188       -2.800                                      0.166
CS[C@@H](Br)CCOC(C)=O          C5–H16   1.091               1.200       -2.625                                      0.158
NC(=O)[C@@H](Cc1ccccc1)N=O     C5–H18   1.090               1.003       3.714                                       0.149
O=C(CCCO)OC[SiH3]              C3–H11   1.090               1.308       -3.937                                      0.525
O=C(/C=C/c1cccs1)COc1ccccc1    C10–H24  1.089               1.002       3.719                                       0.149
N#Cc1ccc(C(=O)C(=O)Br)cc1      C4–H14   1.079               0.951       6.710                                       0.382
BCCl                           C2–H6    1.083               1.190       -2.749                                      0.165
COc1ccc(CC(=O)C[C@@H]2CO2)cc1  C12–H27  1.083               1.301       -4.077                                      0.542